Electron affinities of radicals, calculated (isolated molecules, 298.15 K, ±2 kJ/mol)

| radical | anion | electron affinity (kJ/mol) |
| --- | --- | --- |
| [CH2]C(=O)C=NCCOC | [CH2-]C(=O)C=NCCOC | 212.1 |